Computed vibrations (gas phase, harmonic):

FC(F)[C@]12CCC[C@@H]1CC[C@H]1COCS[C@H]12, C12H18F2OS:

Frequencies (harmonic, cm-1): 63, 96, 112, 139, 165, 174, 188, 232, 254, 266, 283, 308, 328, 397, 407, 431, 484, 499, 506, 566, 595, 603, 670, 698, 721, 744, 779, 817, 852, 879, 892, 914, 919, 934, 968, 993, 1010, 1021, 1031, 1050, 1066, 1087, 1098, 1123, 1126, 1142, 1157, 1168, 1183, 1203, 1232, 1234, 1245, 1267, 1272, 1280, 1306, 1323, 1330, 1332, 1335, 1340, 1345, 1363, 1372, 1391, 1396, 1403, 1418, 1422, 1436, 1479, 1493, 1500, 1502, 1507, 1510, 1529, 2982, 2999, 3002, 3037, 3044, 3047, 3049, 3059, 3065, 3075, 3082, 3094, 3100, 3103, 3107, 3112, 3127, 3131
Zero-point energy: 183.2 kcal/mol
Entropy at 298.15 K (vibrations below 60 cm^-1 counted as 60): 483.3 J/(mol K)
Rotational constants (GHz): 0.750, 0.401, 0.381

O=CCNC(=O)NCC(F)(F)F, C5H7F3N2O2:

Frequencies (harmonic, cm-1): 22, 42, 52, 70, 109, 151, 221, 235, 256, 297, 346, 376, 424, 507, 518, 536, 584, 668, 690, 732, 772, 778, 850, 923, 961, 1049, 1100, 1141, 1193, 1212, 1228, 1244, 1258, 1305, 1337, 1373, 1412, 1428, 1474, 1487, 1526, 1577, 1764, 1784, 2978, 3028, 3055, 3086, 3158, 3594, 3634
Zero-point energy: 85.1 kcal/mol
Entropy at 298.15 K (vibrations below 60 cm^-1 counted as 60): 464.5 J/(mol K)
Rotational constants (GHz): 2.442, 0.365, 0.348

N#C[C@](N)(CO)C[SiH3], C4H10N2OSi:

Frequencies (harmonic, cm-1): 76, 130, 144, 154, 217, 266, 294, 300, 360, 400, 477, 514, 528, 560, 573, 637, 752, 798, 840, 890, 941, 968, 982, 992, 1047, 1075, 1101, 1111, 1189, 1262, 1300, 1356, 1383, 1437, 1460, 1516, 1662, 2228, 2268, 2273, 2285, 3019, 3034, 3082, 3114, 3503, 3591, 3747
Zero-point energy: 88.4 kcal/mol
Entropy at 298.15 K (vibrations below 60 cm^-1 counted as 60): 399.4 J/(mol K)
Rotational constants (GHz): 2.582, 1.173, 1.003

NC[C@H]1CCC[C@H]1C(=O)c1cncnn1, C10H14N4O:

Frequencies (harmonic, cm-1): 26, 37, 55, 109, 134, 160, 186, 221, 242, 274, 286, 308, 365, 376, 395, 456, 496, 563, 619, 639, 704, 750, 776, 808, 848, 852, 879, 888, 927, 944, 947, 1000, 1014, 1016, 1029, 1035, 1063, 1073, 1097, 1110, 1121, 1155, 1158, 1204, 1213, 1232, 1244, 1291, 1296, 1312, 1330, 1335, 1343, 1351, 1378, 1388, 1411, 1429, 1450, 1496, 1500, 1513, 1518, 1560, 1611, 1654, 1748, 2991, 3037, 3044, 3045, 3056, 3064, 3076, 3100, 3106, 3115, 3204, 3209, 3498, 3588
Zero-point energy: 151.6 kcal/mol
Entropy at 298.15 K (vibrations below 60 cm^-1 counted as 60): 483.4 J/(mol K)
Rotational constants (GHz): 1.232, 0.385, 0.379